# Calculated electron affinities of radicals (isolated molecules, 298.15 K, machine-learned potential, ±0.5 kcal/mol)

radical,anion,electron affinity (kcal/mol)
C=C(F)ON=C(CO)C1=NC=N[N]1,C=C(F)ON=C(CO)c1ncn[n-]1,93.7
C=C([NH])C1CCCCN1,C=C([NH-])C1CCCCN1,32.0
C=C(N)C1CCCC[N]1,C=C(N)C1CCCC[N-]1,27.1
C=C([NH])CC(C)c1ccccc1,C=C([NH-])CC(C)c1ccccc1,34.1